## Calculated electron affinities of radicals (isolated molecules, 298.15 K, from a machine-learned potential, ±0.5 kcal/mol)

radical: anion, electron affinity (kcal/mol)
- [NH]CC=CCl: [NH-]CC=CCl, 26.2
- NCC=C[CH]C(=O)O: NCC=C[CH-]C(=O)O, 43.3
- NCC=CCC([O])=O: NCC=CCC(=O)[O-], 84.2